Geometry of C[S@](=O)c1cc(CC(=O)O)[nH]n1, C6H8N2O3S, calculated (gas phase, Å, at the energy minimum)

20
C6H8N2O3S
O -1.3722 -1.2945 3.2553
H 1.3985 -1.3010 2.9952
H 0.7054 0.0225 -4.9311
H 0.9251 1.7064 -0.9340
C -0.3294 0.2555 1.4478
H 1.1579 -0.6241 4.6360
H 1.7252 0.4377 3.3076
H -1.7506 0.4789 -2.4388
C -0.9808 -0.4301 0.4101
C -0.4997 0.1722 -0.7352
H -1.6828 -1.2381 0.5056
N 0.4841 1.2068 1.0045
C 0.1998 0.3200 -3.1610
C -0.8529 -0.0824 -2.1635
S -0.5985 -0.0332 3.1814
O 0.0333 -0.3196 -4.3274
H -1.0958 -1.1325 -2.3072
C 1.1117 -0.4224 3.5687
O 1.0663 1.1394 -2.9845
N 0.3556 1.1384 -0.3296

Rotational constants (GHz): 2.597, 0.349, 0.324